## Conformers (calculated, gas phase, atoms numbered as in the SMILES, hydrogens last, ±0.4 kJ/mol)

### CCO[C@H]1CC[C@H]1NC[C@H]1NC[C@@H](N(C)C)[C@H]1C(=O)O

conformer,shape,ΔE (kJ/mol)
1,C1-C2-O3-C4 -180°; C2-O3-C4-C5 82°; C6-C7-N8-C9 178°; C7-N8-C9-C10 -180°; N8-C9-C10-N11 -177°,0.00
2,C1-C2-O3-C4 -179°; C2-O3-C4-C5 83°; C6-C7-N8-C9 176°; C7-N8-C9-C10 178°; N8-C9-C10-N11 177°,5.47
3,C1-C2-O3-C4 176°; C2-O3-C4-C5 82°; C6-C7-N8-C9 -162°; C7-N8-C9-C10 -110°; N8-C9-C10-N11 60°; hydrogen bond N11-H···O3 2.00 Å; hydrogen bond O20-H···N11 1.75 Å,9.64
4,C1-C2-O3-C4 -178°; C2-O3-C4-C5 85°; C6-C7-N8-C9 -71°; C7-N8-C9-C10 66°; N8-C9-C10-N11 61°; hydrogen bond O20-H···N14 1.75 Å,11.91
5,C1-C2-O3-C4 -81°; C2-O3-C4-C5 177°; C6-C7-N8-C9 -92°; C7-N8-C9-C10 -178°; N8-C9-C10-N11 63°,14.69

### CCO[C@H]1CC[C@H]1NC[C@@H]1NC[C@H](N(C)C)[C@H]1C(=O)O

conformer,shape,ΔE (kJ/mol)
1,C1-C2-O3-C4 -180°; C2-O3-C4-C5 82°; C6-C7-N8-C9 179°; C7-N8-C9-C10 90°; N8-C9-C10-N11 179°; hydrogen bond O20-H···N8 1.83 Å,0.00
2,C1-C2-O3-C4 70°; C2-O3-C4-C5 60°; C6-C7-N8-C9 -180°; C7-N8-C9-C10 -156°; N8-C9-C10-N11 -180°; hydrogen bond O20-H···N8 1.84 Å,4.03
3,C1-C2-O3-C4 -179°; C2-O3-C4-C5 83°; C6-C7-N8-C9 -61°; C7-N8-C9-C10 176°; N8-C9-C10-N11 -64°,15.24
4,C1-C2-O3-C4 174°; C2-O3-C4-C5 168°; C6-C7-N8-C9 -64°; C7-N8-C9-C10 -172°; N8-C9-C10-N11 -56°,23.22
5,C1-C2-O3-C4 176°; C2-O3-C4-C5 168°; C6-C7-N8-C9 -66°; C7-N8-C9-C10 -86°; N8-C9-C10-N11 -69°,27.86

### O=Cc1ccc2nc(NC(=O)Nc3cccnn3)nnc2c1

conformer,shape,ΔE (kJ/mol)
1,O1-C2-C3-C4 0°; N7-C8-N9-C10 0°; C8-N9-C10-O11 -180°; N9-C10-N12-C13 -180°; C10-N12-C13-C14 0°; hydrogen bond N12-H···N7 1.92 Å,0.00
2,O1-C2-C3-C4 180°; N7-C8-N9-C10 0°; C8-N9-C10-O11 -180°; N9-C10-N12-C13 -180°; C10-N12-C13-C14 0°; hydrogen bond N12-H···N7 1.91 Å,4.68
3,O1-C2-C3-C4 0°; N7-C8-N9-C10 -180°; C8-N9-C10-O11 180°; N9-C10-N12-C13 -180°; C10-N12-C13-C14 0°; hydrogen bond N12-H···N19 1.93 Å,8.11
4,O1-C2-C3-C4 0°; N7-C8-N9-C10 0°; C8-N9-C10-O11 0°; N9-C10-N12-C13 0°; C10-N12-C13-C14 180°; hydrogen bond N9-H···N18 1.86 Å,28.10

### O=C(O)CC1=C[C@H]([N+](=O)[O-])C1

conformer,shape,ΔE (kJ/mol)
1,O1-C2-O3-H12 0°; O1-C2-C4-C5 0°; C2-C4-C5-C6 -124°; C6-C7-N8-O9 -42°,0.00
2,O1-C2-O3-H12 0°; O1-C2-C4-C5 0°; C2-C4-C5-C6 -122°; C6-C7-N8-O9 163°,0.02
3,O1-C2-O3-H12 0°; O1-C2-C4-C5 10°; C2-C4-C5-C6 128°; C6-C7-N8-O9 -180°,2.23
4,O1-C2-O3-H12 0°; O1-C2-C4-C5 123°; C2-C4-C5-C6 -117°; C6-C7-N8-O9 166°,3.85

18
O=C(O)CC1=C[C@H]([N+](=O)[O-])C1 conformer 1, 0.00 kJ/mol
O 0.8421 -1.4613 -2.1313
C 0.7951 -2.1252 -1.1306
O 1.0424 -3.4486 -1.1142
C 0.4564 -1.6227 0.2499
C 0.1724 -0.1674 0.2727
C 0.6766 0.8677 0.9569
C -0.1938 1.8767 0.2605
N -1.1635 2.6042 1.1421
O -1.7626 1.9520 1.9817
O -1.3006 3.8032 0.9504
C -0.8297 0.6723 -0.4943
H 1.2489 -3.7008 -2.0231
H -0.4101 -2.1906 0.5979
H 1.2799 -1.8738 0.9186
H 1.4408 0.9776 1.7113
H 0.2819 2.6387 -0.3465
H -1.8714 0.5016 -0.2282
H -0.7049 0.6963 -1.5737

18
O=C(O)CC1=C[C@H]([N+](=O)[O-])C1 conformer 2, 0.02 kJ/mol
O -1.0972 -1.1863 2.1718
C -1.1723 0.0110 2.2424
O -1.8072 0.6496 3.2434
C -0.5938 0.9929 1.2548
C 0.1179 0.3211 0.1402
C 1.3698 0.3748 -0.3337
C 1.1209 -0.6758 -1.3751
N 1.2417 -0.2350 -2.8002
O 1.3651 -1.1151 -3.6382
O 1.1689 0.9602 -3.0368
C -0.3584 -0.6917 -0.8820
H -2.1501 -0.0357 3.8309
H 0.0679 1.6714 1.7931
H -1.4207 1.5989 0.8770
H 2.2560 0.9301 -0.0686
H 1.6538 -1.6180 -1.3071
H -0.7019 -1.6454 -0.4906
H -1.0601 -0.3071 -1.6214

18
O=C(O)CC1=C[C@H]([N+](=O)[O-])C1 conformer 3, 2.23 kJ/mol
O -0.3176 1.9183 -1.6157
C -1.2029 1.9543 -0.8051
O -2.0927 2.9630 -0.7312
C -1.4971 0.9020 0.2346
C -0.4248 -0.1180 0.3452
C 0.2823 -0.6088 1.3732
C 0.9718 -1.6344 0.5244
N 2.4588 -1.5230 0.4173
O 3.0123 -2.3570 -0.2832
O 3.0149 -0.6133 1.0102
C 0.2234 -1.0146 -0.6926
H -1.8586 3.5859 -1.4312
H -1.6759 1.3917 1.1910
H -2.4418 0.4338 -0.0563
H 0.3310 -0.3947 2.4293
H 0.7694 -2.6847 0.7118
H 0.8751 -0.4980 -1.3925
H -0.4277 -1.7027 -1.2292

18
O=C(O)CC1=C[C@H]([N+](=O)[O-])C1 conformer 4, 3.85 kJ/mol
O 2.3277 2.8193 -0.2215
C 1.6724 2.0106 0.3753
O 2.1996 1.1704 1.2913
C 0.1858 1.8026 0.2216
C -0.1688 0.4060 -0.1536
C -0.7536 -0.1378 -1.2302
C -0.6318 -1.5378 -0.7066
N -1.9169 -2.2520 -0.4267
O -1.8453 -3.4600 -0.2601
O -2.9360 -1.5858 -0.3430
C -0.0143 -0.9120 0.5810
H 3.1423 1.3758 1.3376
H -0.2773 2.0446 1.1814
H -0.1705 2.5036 -0.5276
H -1.1581 0.2559 -2.1498
H -0.0071 -2.2470 -1.2392
H 0.9987 -1.2326 0.8096
H -0.6468 -1.0239 1.4608